# Conformers (calculated, isolated molecules, atoms numbered as in the SMILES, hydrogens last, ±0.4 kJ/mol)

## C=C([SiH3])/C=C/CCO

conformer: shape, energy above the lowest (kJ/mol)
1: C1-C2-C4-C5 -180°; C4-C5-C6-C7 107°; C5-C6-C7-O8 -64°; C6-C7-O8-H20 51°, 0.0
2: C1-C2-C4-C5 180°; C4-C5-C6-C7 122°; C5-C6-C7-O8 64°; C6-C7-O8-H20 -175°, 5.0
3: C1-C2-C4-C5 -180°; C4-C5-C6-C7 -115°; C5-C6-C7-O8 -177°; C6-C7-O8-H20 -179°, 5.6
4: C1-C2-C4-C5 180°; C4-C5-C6-C7 -114°; C5-C6-C7-O8 -175°; C6-C7-O8-H20 -65°, 6.1
5: C1-C2-C4-C5 179°; C4-C5-C6-C7 -13°; C5-C6-C7-O8 -66°; C6-C7-O8-H20 50°, 6.1

## C=C([SiH3])/C=C\CCO

1: C1-C2-C4-C5 51°; C4-C5-C6-C7 -111°; C5-C6-C7-O8 61°; C6-C7-O8-H20 -57°, 0.0
2: C1-C2-C4-C5 -59°; C4-C5-C6-C7 -112°; C5-C6-C7-O8 65°; C6-C7-O8-H20 -51°, 2.3
3: C1-C2-C4-C5 -52°; C4-C5-C6-C7 -133°; C5-C6-C7-O8 -64°; C6-C7-O8-H20 176°, 6.0
4: C1-C2-C4-C5 59°; C4-C5-C6-C7 -109°; C5-C6-C7-O8 -172°; C6-C7-O8-H20 -61°, 6.4